## Computed bonds broken and formed (gas phase, 298.15 K, bond dissociation enthalpies in kJ/mol, ±2 kJ/mol)

COCC(F)C1CO1 + hydrogen chloride (Cl) -> COCCl + fluoromethyloxirane (FCC1CO1)
Broken: C-C in COCC(F)C1CO1 360.0, Cl-H in hydrogen chloride (Cl) 431.1
Formed: C-Cl in COCCl 349.0, C-H in fluoromethyloxirane (FCC1CO1) 409.0
ΔH = 791.1 - 758.0 = 33.1 kJ/mol